**Bond strengths of C=CCCCCC(C)(C)C (calculated, gas phase, 298.15 K, ±2 kJ/mol)**

| bond | radicals formed | bond dissociation enthalpy (kJ/mol) |
| --- | --- | --- |
| C-H | [CH]=CCCCCC(C)(C)C + hydrogen atom ([H]) | 464.7 |
| C-H | C=[C]CCCCC(C)(C)C + hydrogen atom ([H]) | 450.2 |
| C-H | [CH2]C(C)(C)CCCCC=C + hydrogen atom ([H]) | 427.0 |
| C-C | vinyl radical ([CH]=C) + [CH2]CCCC(C)(C)C | 419.4 |
| C-H | C=CC[CH]CCC(C)(C)C + hydrogen atom ([H]) | 415.0 |
| C-H | C=CCCC[CH]C(C)(C)C + hydrogen atom ([H]) | 412.7 |
| C-H | C=CCC[CH]CC(C)(C)C + hydrogen atom ([H]) | 412.1 |
| C-C | [CH2]CCC=C + [CH2]C(C)(C)C | 371.6 |
| C-C | [CH2]CC=C + [CH2]CC(C)(C)C | 370.4 |
| C-C | C=CCCCC[C](C)C + methyl radical ([CH3]) | 363.5 |
| C-C | [CH2]CCCC=C + tert-butyl radical (C[C](C)C) | 358.9 |
| C-H | C=C[CH]CCCC(C)(C)C + hydrogen atom ([H]) | 356.8 |
| C-C | allyl radical ([CH2]C=C) + [CH2]CCC(C)(C)C | 312.2 |